Geometry, computed (gas phase, Å, at the energy minimum):

Cc1ccc(/C=C/C=C/CCO)cc1, C13H16O

30
Cc1ccc(/C=C/C=C/CCO)cc1 C13H16O
C 3.43 1.68 4.38
C 2.67 1.36 3.12
C 2.78 2.14 1.98
C 2.07 1.83 0.83
C 1.23 0.72 0.77
C 0.51 0.44 -0.47
C -0.34 -0.58 -0.70
C -1.01 -0.77 -1.97
C -1.87 -1.77 -2.22
C -2.60 -1.94 -3.51
C -4.07 -1.56 -3.36
O -4.24 -0.20 -3.02
C 1.12 -0.07 1.92
C 1.83 0.24 3.07
H 2.76 1.77 5.23
H 3.98 2.61 4.27
H 4.15 0.89 4.61
H 3.43 3.01 2.00
H 2.18 2.46 -0.05
H 0.70 1.13 -1.28
H -0.56 -1.30 0.08
H -0.79 -0.06 -2.76
H -2.09 -2.48 -1.43
H -2.15 -1.31 -4.28
H -2.54 -2.98 -3.85
H -4.55 -2.21 -2.61
H -4.60 -1.70 -4.31
H -3.66 -0.02 -2.27
H 0.48 -0.95 1.92
H 1.73 -0.39 3.94

Rotational constants (GHz): 2.578, 0.187, 0.184

Cc1ccc(/C=C\C=C/CCO)cc1, C13H16O

30
Cc1ccc(/C=C\C=C/CCO)cc1 C13H16O
C 0.00 -4.85 -2.07
C 0.39 -3.54 -1.44
C 1.51 -2.84 -1.87
C 1.86 -1.62 -1.29
C 1.08 -1.05 -0.28
C 1.49 0.23 0.30
C 0.70 1.23 0.74
C -0.75 1.29 0.64
C -1.53 2.21 1.22
C -1.08 3.34 2.10
C -1.01 4.64 1.31
O -0.05 4.59 0.28
C -0.03 -1.77 0.17
C -0.37 -2.99 -0.40
H 0.86 -5.33 -2.54
H -0.76 -4.70 -2.83
H -0.41 -5.53 -1.33
H 2.13 -3.25 -2.65
H 2.74 -1.10 -1.64
H 2.56 0.39 0.36
H 1.20 2.10 1.15
H -1.23 0.54 0.01
H -2.60 2.17 1.02
H -0.10 3.13 2.53
H -1.78 3.46 2.93
H -0.70 5.46 1.97
H -2.00 4.89 0.91
H -0.26 3.83 -0.27
H -0.62 -1.39 1.00
H -1.23 -3.53 -0.03

Rotational constants (GHz): 2.048, 0.243, 0.229